Conformers, calculated (gas phase, atoms numbered as in the SMILES, hydrogens last, machine-learned potential, ±0.1 kcal/mol)

NN[C@@H]1O[C@@H](OC(F)(F)F)CCC[C@@H]1C=O

conformer: shape | ΔE (kcal/mol)
1: H17-N1-N2-C3 -85°; N1-N2-C3-O4 -58°; O4-C5-O6-C7 -86°; C5-O6-C7-F8 59°; C13-C14-C15-O16 -17° | 0.00
2: H17-N1-N2-C3 -77°; N1-N2-C3-O4 52°; O4-C5-O6-C7 -78°; C5-O6-C7-F8 67°; C13-C14-C15-O16 -14° | 0.28
3: H17-N1-N2-C3 -84°; N1-N2-C3-O4 -61°; O4-C5-O6-C7 -86°; C5-O6-C7-F8 178°; C13-C14-C15-O16 113° | 1.26
4: H17-N1-N2-C3 92°; N1-N2-C3-O4 41°; O4-C5-O6-C7 -78°; C5-O6-C7-F8 66°; C13-C14-C15-O16 -16° | 1.48
5: H17-N1-N2-C3 -93°; N1-N2-C3-O4 176°; O4-C5-O6-C7 -90°; C5-O6-C7-F8 -67°; C13-C14-C15-O16 160° | 2.81

NN[C@@H]1O[C@@H](OC(F)(F)F)CCC[C@H]1C=O

1: H17-N1-N2-C3 34°; N1-N2-C3-O4 -57°; O4-C5-O6-C7 -88°; C5-O6-C7-F8 179°; C13-C14-C15-O16 -101° | 0.00
2: H17-N1-N2-C3 -37°; N1-N2-C3-O4 -67°; O4-C5-O6-C7 -90°; C5-O6-C7-F8 -64°; C13-C14-C15-O16 112°; hydrogen bond N2-H···O16 2.18 Å | 2.70
3: H17-N1-N2-C3 -158°; N1-N2-C3-O4 -66°; O4-C5-O6-C7 -66°; C5-O6-C7-F8 -40°; C13-C14-C15-O16 -13° | 2.88
4: H17-N1-N2-C3 180°; N1-N2-C3-O4 -69°; O4-C5-O6-C7 -88°; C5-O6-C7-F8 176°; C13-C14-C15-O16 115°; hydrogen bond N2-H···O16 2.12 Å | 5.02
5: H17-N1-N2-C3 -79°; N1-N2-C3-O4 75°; O4-C5-O6-C7 -84°; C5-O6-C7-F8 177°; C13-C14-C15-O16 97°; hydrogen bond N2-H···O16 2.27 Å | 5.71

NN[C@@H]1O[C@H](OC(F)(F)F)CCC[C@@H]1C=O

1: H17-N1-N2-C3 32°; N1-N2-C3-O4 -55°; O4-C5-O6-C7 88°; C5-O6-C7-F8 -175°; C13-C14-C15-O16 1° | 0.00
2: H17-N1-N2-C3 -159°; N1-N2-C3-O4 -61°; O4-C5-O6-C7 89°; C5-O6-C7-F8 -54°; C13-C14-C15-O16 -165°; hydrogen bond N2-H···O16 2.16 Å | 0.64
3: H17-N1-N2-C3 -86°; N1-N2-C3-O4 -58°; O4-C5-O6-C7 87°; C5-O6-C7-F8 -56°; C13-C14-C15-O16 135° | 1.24
4: H17-N1-N2-C3 37°; N1-N2-C3-O4 -53°; O4-C5-O6-C7 89°; C5-O6-C7-F8 -174°; C13-C14-C15-O16 -180°; hydrogen bond N2-H···O16 2.17 Å | 1.99
5: H17-N1-N2-C3 -152°; N1-N2-C3-O4 -165°; O4-C5-O6-C7 88°; C5-O6-C7-F8 64°; C13-C14-C15-O16 20° | 4.12

NN[C@@H]1O[C@H](OC(F)(F)F)CCC[C@H]1C=O

1: H17-N1-N2-C3 -80°; N1-N2-C3-O4 62°; O4-C5-O6-C7 88°; C5-O6-C7-F8 -55°; C13-C14-C15-O16 117° | 0.00
2: H17-N1-N2-C3 166°; N1-N2-C3-O4 64°; O4-C5-O6-C7 83°; C5-O6-C7-F8 62°; C13-C14-C15-O16 13° | 0.81
3: H17-N1-N2-C3 -80°; N1-N2-C3-O4 61°; O4-C5-O6-C7 88°; C5-O6-C7-F8 -174°; C13-C14-C15-O16 7° | 0.89
4: H17-N1-N2-C3 -84°; N1-N2-C3-O4 -57°; O4-C5-O6-C7 60°; C5-O6-C7-F8 37°; C13-C14-C15-O16 32° | 1.97
5: H17-N1-N2-C3 89°; N1-N2-C3-O4 52°; O4-C5-O6-C7 88°; C5-O6-C7-F8 -174°; C13-C14-C15-O16 7° | 1.97